Relaxed molecules, calculated positions (Å). Atoms in no particular order

{"atoms": ["C", "H", "F", "H", "H", "C", "H", "C", "C", "F", "H", "H", "H", "F", "H", "N", "C", "O", "H", "O", "O", "H"],
 "positions": [[0.249, 0.233, -1.058], [1.034, 0.905, -1.399], [-1.662, 0.241, -3.067], [0.207, -0.633, -1.714], [0.599, -0.075, 3.083], [-0.789, -2.175, 0.209], [-0.273, 1.438, 1.469], [0.699, 0.964, 1.331], [-1.459, 1.283, -2.252], [-2.606, 1.916, -2.097], [1.388, 1.686, 0.896], [0.116, -2.721, -0.053], [-1.399, -2.78, 0.872], [-0.61, 2.102, -2.887], [1.644, 1.177, 3.14], [1.295, 0.433, 2.555], [0.547, -0.204, 0.365], [-1.012, 0.913, -1.049], [2.13, -0.852, 1.16], [1.749, -0.907, 0.269], [-0.482, -0.987, 0.92], [-1.363, -1.955, -0.694]]}

Bonds of each atom but hydrogen, with their lengths:
C1: H2 1.088, H4 1.087, C17 1.518, O18 1.433
F3: C9 1.338
C6: H12 1.089, H13 1.085, O21 1.418, H22 1.092
C8: H7 1.090, H11 1.089, N16 1.461, C17 1.523
C9: F3 1.338, F10 1.319, F14 1.340, O18 1.336
F10: C9 1.319
F14: C9 1.340
N16: H5 1.011, C8 1.461, H15 1.009
C17: C1 1.518, C8 1.523, O20 1.396, O21 1.407
O18: C1 1.433, C9 1.336
O20: C17 1.396, H19 0.971
O21: C6 1.418, C17 1.407

SMILES: CO[C@](O)(CN)COC(F)(F)F

Atoms in the order of the SMILES: C6, O21, C17, O20, C8, N16, C1, O18, C9, F10, F14, F3


{"atoms": ["C", "N", "C", "H", "C", "C", "C", "H", "H", "C", "H", "C", "H"],
 "positions": [[0.089, 1.549, -0.325], [-1.889, -1.775, 2.563], [0.26, -1.228, -0.148], [0.022, 2.625, -0.397], [-1.291, -1.211, 1.747], [-0.636, 0.878, 0.65], [0.98, -0.547, -1.119], [1.605, -1.097, -1.807], [0.317, -2.304, -0.069], [0.896, 0.839, -1.208], [1.459, 1.365, -1.966], [-0.548, -0.512, 0.738], [-1.266, 1.419, 1.342]]}

Bonds of each atom but hydrogen, with their lengths:
C1: H4 1.080, C6 1.388, C10 1.391
N2: C5 1.158
C3: C7 1.387, H9 1.080, C12 1.397
C5: N2 1.158, C12 1.435
C6: C1 1.388, C12 1.396, H13 1.081
C7: C3 1.387, H8 1.080, C10 1.391
C10: C1 1.391, C7 1.391, H11 1.081
C12: C3 1.397, C5 1.435, C6 1.396

Triple bond: N2#C5
Aromatic bonds: C1:C6, C1:C10, C3:C7, C3:C12, C6:C12, C7:C10

SMILES: N#Cc1ccccc1

Atoms in the order of the SMILES: N2, C5, C12, C6, C1, C10, C7, C3